**Computed bond dissociation enthalpies (gas phase, 298.15 K, ±0.5 kcal/mol)**

**CCC1CC2CCCC1C2**

bond  radicals formed                            bond dissociation enthalpy (kcal/mol)
C-C   methyl radical, [CH3] + [CH2]C1CC2CCCC1C2  89.5
C-C   ethyl radical, [CH2]C + [CH]1CC2CCCC1C2    86.3
C-H   [CH2]CC1CC2CCCC1C2 + hydrogen atom, [H]    101.0
C-H   C[CH]C1CC2CCCC1C2 + hydrogen atom, [H]     98.4
C-H   CC[C]1CC2CCCC1C2 + hydrogen atom, [H]      95.5
C-H   CCC1[CH]C2CCCC1C2 + hydrogen atom, [H]     98.1
C-H   CCC1C[C]2CCCC1C2 + hydrogen atom, [H]      102.4
C-H   CCC1CC2[CH]CCC1C2 + hydrogen atom, [H]     99.0
C-H   CCC1CC2C[CH]CC1C2 + hydrogen atom, [H]     97.4
C-H   CCC1CC2CC[CH]C1C2 + hydrogen atom, [H]     99.0
C-H   CCC1CC2CCC[C]1C2 + hydrogen atom, [H]      102.4
C-H   CCC1CC2[CH]C1CCC2 + hydrogen atom, [H]     101.1

**COC(=O)C1CC2CCCC1C2**

bond  radicals formed                               bond dissociation enthalpy (kcal/mol)
C-O   methyl radical, [CH3] + [O]C(=O)C1CC2CCCC1C2  87.0
C-O   methoxy radical, C[O] + O=[C]C1CC2CCCC1C2     100.1
C-C   CO[C]=O + [CH]1CC2CCCC1C2                     92.3
C-H   [CH2]OC(=O)C1CC2CCCC1C2 + hydrogen atom, [H]  99.2
C-H   COC(=O)[C]1CC2CCCC1C2 + hydrogen atom, [H]    89.8
C-H   COC(=O)C1[CH]C2CCCC1C2 + hydrogen atom, [H]   98.6
C-H   COC(=O)C1C[C]2CCCC1C2 + hydrogen atom, [H]    103.0
C-H   COC(=O)C1CC2[CH]CCC1C2 + hydrogen atom, [H]   99.1
C-H   COC(=O)C1CC2C[CH]CC1C2 + hydrogen atom, [H]   97.4
C-H   COC(=O)C1CC2CC[CH]C1C2 + hydrogen atom, [H]   99.0
C-H   COC(=O)C1CC2CCC[C]1C2 + hydrogen atom, [H]    102.9
C-H   COC(=O)C1CC2[CH]C1CCC2 + hydrogen atom, [H]   101.9